**Conformers (computed, gas phase, atoms numbered as in the SMILES, hydrogens last, ±0.4 kJ/mol)**

**CS(=O)(=O)C(=O)/C=C\[C@@H](O)C(F)F**

conformer: shape | ΔE (kJ/mol)
- 1: C1-S2-C5-O6 1°; S2-C5-C7-C8 -166°; C7-C8-C9-O10 157°; C8-C9-O10-H20 173°; C8-C9-C11-F12 -173° | 0.0
- 2: C1-S2-C5-O6 -2°; S2-C5-C7-C8 165°; C7-C8-C9-O10 70°; C8-C9-O10-H20 -74°; C8-C9-C11-F12 -55°; hydrogen bond O10-H···O6 2.02 Å | 0.5
- 3: C1-S2-C5-O6 14°; S2-C5-C7-C8 -17°; C7-C8-C9-O10 99°; C8-C9-O10-H20 -78°; C8-C9-C11-F12 -54°; hydrogen bond O10-H···O4 1.97 Å | 1.9
- 4: C1-S2-C5-O6 -5°; S2-C5-C7-C8 -179°; C7-C8-C9-O10 -33°; C8-C9-O10-H20 53°; C8-C9-C11-F12 -62°; hydrogen bond O10-H···O6 1.80 Å | 3.4
- 5: C1-S2-C5-O6 3°; S2-C5-C7-C8 -172°; C7-C8-C9-O10 148°; C8-C9-O10-H20 -177°; C8-C9-C11-F12 -178° | 4.1

**COC(=O)C(=S)Cc1ccc(F)cc1**

- 1: C1-O2-C3-O4 1°; O2-C3-C5-S6 40°; C3-C5-C7-C8 69°; C5-C7-C8-C9 78° | 0.0
- 2: C1-O2-C3-O4 0°; O2-C3-C5-S6 -33°; C3-C5-C7-C8 -70°; C5-C7-C8-C9 -79° | 0.0
- 3: C1-O2-C3-O4 0°; O2-C3-C5-S6 43°; C3-C5-C7-C8 66°; C5-C7-C8-C9 80° | 0.1
- 4: C1-O2-C3-O4 1°; O2-C3-C5-S6 -138°; C3-C5-C7-C8 57°; C5-C7-C8-C9 69° | 6.0

**Brc1c[nH]c(CSc2ccccc2)c1**

- 1: N4-C5-C6-S7 59°; C5-C6-S7-C8 62°; C6-S7-C8-C9 -78° | 0.0
- 2: N4-C5-C6-S7 48°; C5-C6-S7-C8 55°; C6-S7-C8-C9 -125° | 2.8

**O/N=C/[C@@H]1CNC[C@@H]1COc1ccnc2nncnc12**

- 1: H21-O1-N2-C3 177°; N2-C3-C4-C5 19°; C7-C8-C9-O10 174°; C8-C9-O10-C11 159°; C9-O10-C11-C12 16° | 0.0
- 2: H21-O1-N2-C3 177°; N2-C3-C4-C5 22°; C7-C8-C9-O10 174°; C8-C9-O10-C11 161°; C9-O10-C11-C12 15° | 0.2
- 3: H21-O1-N2-C3 -177°; N2-C3-C4-C5 -147°; C7-C8-C9-O10 -61°; C8-C9-O10-C11 -170°; C9-O10-C11-C12 -9° | 1.6
- 4: H21-O1-N2-C3 -178°; N2-C3-C4-C5 -133°; C7-C8-C9-O10 62°; C8-C9-O10-C11 178°; C9-O10-C11-C12 0° | 5.7

**O/N=C/[C@@H]1CNC[C@H]1COc1ccnc2nncnc12**

- 1: H21-O1-N2-C3 -179°; N2-C3-C4-C5 116°; C7-C8-C9-O10 168°; C8-C9-O10-C11 69°; C9-O10-C11-C12 23° | 0.0
- 2: H21-O1-N2-C3 -180°; N2-C3-C4-C5 -130°; C7-C8-C9-O10 -60°; C8-C9-O10-C11 180°; C9-O10-C11-C12 2° | 0.9
- 3: H21-O1-N2-C3 -179°; N2-C3-C4-C5 -129°; C7-C8-C9-O10 -63°; C8-C9-O10-C11 179°; C9-O10-C11-C12 2° | 1.5
- 4: H21-O1-N2-C3 180°; N2-C3-C4-C5 129°; C7-C8-C9-O10 -69°; C8-C9-O10-C11 179°; C9-O10-C11-C12 0° | 1.7
- 5: H21-O1-N2-C3 -180°; N2-C3-C4-C5 -5°; C7-C8-C9-O10 -68°; C8-C9-O10-C11 -180°; C9-O10-C11-C12 1° | 3.1

**O/N=C\[C@@H]1CNC[C@@H]1COc1ccnc2nncnc12**

- 1: H21-O1-N2-C3 176°; N2-C3-C4-C5 -170°; C7-C8-C9-O10 -64°; C8-C9-O10-C11 -173°; C9-O10-C11-C12 -7° | 0.0
- 2: H21-O1-N2-C3 177°; N2-C3-C4-C5 -166°; C7-C8-C9-O10 59°; C8-C9-O10-C11 -180°; C9-O10-C11-C12 0° | 6.9
- 3: H21-O1-N2-C3 -179°; N2-C3-C4-C5 -74°; C7-C8-C9-O10 -54°; C8-C9-O10-C11 -178°; C9-O10-C11-C12 0° | 10.1
- 4: H21-O1-N2-C3 -177°; N2-C3-C4-C5 55°; C7-C8-C9-O10 179°; C8-C9-O10-C11 174°; C9-O10-C11-C12 5° | 12.5